## Electron affinities of radicals (calculated, isolated molecules, 298.15 K, machine-learned potential, ±2 kJ/mol)

radical             anion                electron affinity (kJ/mol)
[C]#Cc1cscc1F       [C-]#Cc1cscc1F       318
[C]#Cc1cscc1O       [C-]#Cc1cscc1O       336
C#Cc1cscc1[O]       C#Cc1cscc1[O-]       220
[C]#Cc1cscc1OC      [C-]#Cc1cscc1OC      305
[C]#Cc1cscc1SC      [C-]#Cc1cscc1SC      319
C=Cc1cscc1C[NH]     C=Cc1cscc1C[NH-]     114
C=Cc1cscc1C[O]      C=Cc1cscc1C[O-]      223
C=Cc1cscc1[S]       C=Cc1cscc1[S-]       231
[CH2]C(=O)Nc1ccsc1  [CH2-]C(=O)Nc1ccsc1  179
CC(=O)[N]c1ccsc1    CC(=O)[N-]c1ccsc1    254